## Isomers of C3H5NO5, calculated (isolated molecules, 298.15 K, machine-learned potential, ±0.008 eV)

| isomer | enthalpy above the lowest of these (eV) |
| --- | --- |
| O=C[C@@H](O)[C@H](O)[N+](=O)[O-] | 0.010 |
| O=C[C@@H](O)[C@@H](O)[N+](=O)[O-] | 0.000 |